Geometry and vibrations (computed, isolated molecules, Å, at the energy minimum)

**C=C(SC)[C@]12C[C@@H]([C@H](Cc3c[nH]cn3)S(N)(=O)=O)CO[C@@H]1NCS2, C14H22N4O3S3**

46
C14H22N4O3S3
N 1.477 -3.362 1.892
O -3.724 0.644 1.808
H -1.246 1.472 -4.304
H -1.334 1.861 -2.112
H -0.243 -0.776 0.145
C -2.015 0.043 -0.676
H -2.635 0.943 -0.617
C -0.804 0.943 -2.407
C 0.783 1.540 -4.080
H 1.499 0.766 -4.354
H 3.086 1.737 -0.149
N -2.423 1.454 3.749
C -0.153 -1.978 2.329
S 2.610 -0.618 -0.527
N 0.923 -1.601 3.105
N -0.529 0.946 -3.827
H -1.766 -1.079 3.368
H -0.366 2.250 -0.146
C -1.413 -1.181 2.342
H -0.294 0.645 2.293
H 0.291 -1.232 -3.307
O -1.600 -0.149 -2.028
C -0.804 0.155 0.258
H 1.003 1.311 0.467
C 0.529 0.973 -1.634
S 1.369 2.325 -2.534
C 1.359 -0.296 -1.743
H 4.026 1.079 -1.504
H -2.635 -0.814 -0.424
H 2.039 -4.089 1.492
H -3.297 1.180 4.174
H 0.743 2.293 -4.863
H -0.381 -3.630 0.840
H 2.867 -2.456 3.237
C -1.141 0.211 1.755
H 4.447 0.650 0.170
C 1.877 -2.451 2.814
H 1.799 -2.123 -2.674
H -2.191 -1.680 1.766
C 3.630 0.870 -0.515
C 0.175 -3.065 1.566
H -2.122 2.375 4.030
C 1.136 -1.270 -2.635
C 0.136 1.283 -0.191
O -2.190 2.588 1.540
S -2.495 1.312 2.112

Frequencies (harmonic, cm-1): 22, 36, 44, 60, 67, 76, 84, 95, 117, 145, 157, 168, 179, 186, 196, 200, 203, 227, 246, 260, 294, 310, 320, 330, 352, 378, 407, 430, 436, 459, 473, 505, 514, 519, 534, 538, 556, 597, 617, 637, 652, 675, 697, 717, 720, 733, 735, 753, 792, 812, 840, 858, 864, 886, 904, 920, 940, 943, 948, 969, 974, 981, 984, 994, 1033, 1050, 1054, 1081, 1095, 1096, 1108, 1124, 1138, 1144, 1155, 1177, 1183, 1195, 1207, 1237, 1247, 1256, 1285, 1293, 1311, 1317, 1321, 1331, 1352, 1361, 1369, 1370, 1380, 1396, 1406, 1416, 1433, 1439, 1470, 1471, 1473, 1482, 1484, 1495, 1500, 1504, 1531, 1591, 1612, 1635, 2950, 3023, 3048, 3049, 3058, 3060, 3065, 3067, 3116, 3117, 3126, 3130, 3136, 3149, 3154, 3250, 3263, 3276, 3540, 3562, 3654, 3679
Zero-point energy: 10.126 eV
Entropy at 298.15 K (vibrations below 60 cm^-1 counted as 60): 679.2 J/(mol K)
Rotational constants (GHz): 0.252, 0.177, 0.129

**C=C(SC)[C@H]1CCCCC[C@@H]1CN[C@H]1CC[C@H]2NCC[C@H]21, C18H32N2S**

53
C18H32N2S
H 1.795 -2.768 -3.480
C 0.746 2.525 1.045
H 1.709 -4.053 -2.300
N 1.046 0.136 0.368
H -0.258 2.234 1.365
C 1.641 1.287 1.027
H -0.031 0.162 2.704
H -0.190 0.668 5.098
H 0.656 3.008 0.073
H 2.944 0.612 2.638
C -0.184 -3.553 -3.195
C 0.904 0.310 -1.072
H -2.249 -1.854 -2.890
C -2.443 0.559 0.076
H 0.276 1.183 -1.246
H 1.631 -0.673 0.545
C 0.271 -0.918 -1.725
H 2.207 -1.799 -1.373
C -1.976 0.092 -1.087
H 1.567 0.683 5.254
H 2.585 1.580 0.535
N 0.788 2.326 4.234
H 0.891 -2.638 -0.589
H 2.326 3.857 1.651
C 0.912 0.167 3.253
H -3.371 2.864 -3.113
C -1.147 -1.174 -1.166
H 2.762 2.721 3.683
C -1.955 -2.247 -1.912
H -2.195 0.034 0.989
H -0.493 -2.847 -3.970
H -0.906 -4.011 -1.199
H 0.200 -0.702 -2.796
S -2.255 0.859 -2.646
C -1.289 -3.603 -2.139
C 1.828 2.434 3.199
H -2.612 2.951 -1.510
H -3.052 1.445 0.159
C 1.193 -3.159 -2.657
H 1.234 -0.869 3.366
C 0.738 0.904 4.579
C 1.433 3.407 2.087
H -0.101 2.573 3.812
H 1.872 0.507 -1.561
H -0.097 -4.521 -3.689
C -3.185 2.322 -2.189
H -2.883 -2.388 -1.353
C 1.178 -2.141 -1.519
H -4.136 2.052 -1.734
C 1.945 1.032 2.514
H -2.066 -4.291 -2.476
H 0.809 4.218 2.464
H -1.016 -1.503 -0.132

Frequencies (harmonic, cm-1): 19, 29, 38, 54, 69, 74, 76, 105, 137, 149, 167, 186, 190, 210, 253, 255, 257, 280, 302, 309, 346, 374, 385, 398, 412, 444, 494, 522, 551, 563, 585, 606, 614, 654, 678, 702, 740, 753, 761, 792, 794, 803, 815, 848, 857, 860, 875, 894, 908, 912, 946, 948, 960, 969, 974, 978, 984, 992, 999, 1005, 1028, 1039, 1048, 1051, 1073, 1094, 1106, 1117, 1133, 1141, 1148, 1159, 1174, 1177, 1185, 1207, 1218, 1226, 1237, 1244, 1249, 1267, 1272, 1290, 1297, 1306, 1310, 1311, 1324, 1327, 1333, 1341, 1344, 1351, 1354, 1362, 1371, 1376, 1383, 1384, 1392, 1396, 1400, 1406, 1413, 1445, 1471, 1474, 1488, 1489, 1491, 1495, 1495, 1497, 1501, 1506, 1509, 1511, 1514, 1519, 1648, 2908, 2928, 3009, 3016, 3021, 3022, 3025, 3030, 3034, 3040, 3041, 3042, 3046, 3048, 3051, 3052, 3062, 3068, 3069, 3073, 3080, 3090, 3098, 3099, 3107, 3110, 3130, 3148, 3155, 3246, 3484, 3496
Zero-point energy: 13.149 eV
Entropy at 298.15 K (vibrations below 60 cm^-1 counted as 60): 633.5 J/(mol K)
Rotational constants (GHz): 0.410, 0.168, 0.140

**C=C(SC)N(C(=O)N1CCCO[C@H](C)C1)c1ncc(O)cn1, C14H20N4O3S**

42
C14H20N4O3S
H -1.910 -1.973 1.173
C 1.672 -0.670 -1.547
H 3.366 0.072 -4.208
H 5.054 -2.927 -3.370
H -1.441 -1.171 -0.329
C 3.681 -1.661 -2.978
C 1.723 2.727 -0.545
H -4.288 -1.340 0.535
H -4.724 0.369 0.472
C -3.939 -0.349 0.245
H -1.587 1.516 -2.702
C -2.333 0.967 3.181
H -0.459 1.062 4.229
N 0.615 -0.177 -0.772
C -1.059 0.686 -2.261
H -3.752 -0.341 -0.828
N 2.186 -1.828 -1.136
C -2.678 0.001 1.006
O -2.995 -0.008 2.393
N -0.316 -0.661 1.337
H -2.741 0.818 4.179
H -0.888 -1.323 3.214
C 3.203 -2.305 -1.846
C 3.048 -0.478 -3.332
H 3.639 -3.239 -1.509
H 0.748 -0.648 3.103
H -2.621 1.969 2.847
H -1.216 -0.309 -2.656
H -2.326 0.997 0.716
C -0.801 0.848 3.215
S -0.065 2.462 -0.484
O 1.858 -0.035 1.178
C 0.788 -0.284 0.656
N 2.053 0.032 -2.612
C -0.283 -0.523 2.789
C -0.188 0.887 -1.268
H -0.341 1.589 2.561
H 1.895 3.686 -0.062
O 4.706 -2.117 -3.750
C -1.584 -1.026 0.736
H 2.059 2.763 -1.576
H 2.237 1.943 0.006

Frequencies (harmonic, cm-1): 18, 28, 41, 47, 56, 77, 86, 116, 122, 144, 159, 164, 175, 202, 204, 219, 247, 272, 294, 317, 325, 340, 368, 380, 392, 412, 425, 435, 471, 489, 504, 526, 544, 583, 606, 622, 652, 707, 718, 733, 751, 780, 787, 806, 844, 856, 883, 899, 900, 921, 932, 944, 965, 995, 995, 1004, 1022, 1047, 1062, 1095, 1104, 1139, 1150, 1167, 1176, 1177, 1217, 1230, 1250, 1267, 1273, 1293, 1310, 1314, 1324, 1334, 1358, 1377, 1378, 1393, 1396, 1410, 1414, 1417, 1420, 1452, 1465, 1471, 1481, 1482, 1492, 1495, 1498, 1501, 1506, 1514, 1617, 1651, 1654, 1738, 3009, 3018, 3038, 3042, 3046, 3052, 3071, 3087, 3107, 3119, 3134, 3145, 3149, 3151, 3153, 3160, 3161, 3183, 3259, 3840
Zero-point energy: 9.295 eV
Entropy at 298.15 K (vibrations below 60 cm^-1 counted as 60): 644.8 J/(mol K)
Rotational constants (GHz): 0.508, 0.164, 0.158

**C=C(SC)c1nc(O[C@H](N)c2ccccc2)cs1, C13H14N2OS2**

32
C13H14N2OS2
C -0.442 0.310 -2.426
H -0.859 2.816 4.308
H -1.672 -3.691 -0.361
C 1.187 -1.314 -1.387
C 1.476 -2.503 -0.729
N -0.086 1.478 0.058
H 1.988 -0.649 -1.676
C 0.329 1.991 1.189
C -0.433 -0.834 2.241
S -1.488 0.552 2.711
H -2.181 -1.565 -1.521
H -0.319 0.131 -3.493
C 0.449 -3.364 -0.355
O 0.600 1.308 -2.200
H -0.160 -0.776 1.191
H 0.452 -0.872 2.871
H -1.894 1.019 -1.229
S 1.863 2.769 1.095
H -1.981 1.562 -2.784
H -1.030 -1.728 2.404
H 2.774 2.687 -1.193
H 0.188 3.821 3.148
C -0.134 -0.965 -1.668
C -1.160 -1.833 -1.297
C 1.939 2.412 -0.575
C -0.867 -3.027 -0.645
C -0.349 2.906 3.361
C -0.411 1.919 2.453
C 0.814 1.720 -0.937
H 0.675 -4.289 0.157
H 2.504 -2.757 -0.510
N -1.770 0.766 -2.201

Frequencies (harmonic, cm-1): 27, 42, 55, 59, 92, 110, 122, 161, 177, 198, 213, 240, 267, 302, 318, 354, 381, 399, 413, 460, 476, 494, 534, 552, 585, 610, 626, 671, 692, 712, 720, 726, 733, 748, 767, 793, 838, 848, 869, 890, 912, 935, 946, 978, 996, 999, 1010, 1016, 1018, 1050, 1065, 1099, 1120, 1172, 1179, 1199, 1221, 1256, 1276, 1323, 1332, 1352, 1352, 1403, 1415, 1440, 1469, 1480, 1489, 1492, 1531, 1565, 1631, 1633, 1652, 1672, 3052, 3087, 3146, 3150, 3162, 3178, 3188, 3198, 3206, 3215, 3250, 3271, 3514, 3612
Zero-point energy: 6.769 eV
Entropy at 298.15 K (vibrations below 60 cm^-1 counted as 60): 555.3 J/(mol K)
Rotational constants (GHz): 0.480, 0.306, 0.243